Electron affinities of radicals, calculated (isolated molecules, 298.15 K, from a machine-learned potential, ±2 kJ/mol):

radical	anion	electron affinity (kJ/mol)
COC1CCCC([S])O1	COC1CCCC([S-])O1	230